# Conformers of C=C/C=N/CC(=O)OC, calculated (gas phase, atoms numbered as in the SMILES, hydrogens last, ±0.004 eV)

conformer: shape, relative energy (eV)
- 1: C1-C2-C3-N4 180°; C3-N4-C5-C6 93°; N4-C5-C6-O7 -37°; C5-C6-O8-C9 177°, 0.000
- 2: C1-C2-C3-N4 180°; C3-N4-C5-C6 117°; N4-C5-C6-O7 136°; C5-C6-O8-C9 -179°, 0.010
- 3: C1-C2-C3-N4 180°; C3-N4-C5-C6 -180°; N4-C5-C6-O7 -1°; C5-C6-O8-C9 180°, 0.106
- 4: C1-C2-C3-N4 4°; C3-N4-C5-C6 101°; N4-C5-C6-O7 -37°; C5-C6-O8-C9 176°, 0.117